Bonds broken and formed, computed (gas phase, 298.15 K, bond dissociation enthalpies in kJ/mol, from a machine-learned potential, ±2 kJ/mol):

Cc1ccc2cc(C(=O)O)oc2c1 + O (water) -> Cc1ccc2cc(O)oc2c1 + O=CO (formic acid)
Broken: C-C in Cc1ccc2cc(C(=O)O)oc2c1 468.8, O-H in O (water) 496.4
Formed: C-O in Cc1ccc2cc(O)oc2c1 498.8, C-H in O=CO (formic acid) 411.6
ΔH = 965.2 - 910.4 = 54.8 kJ/mol

Cc1ccc2cc(C(C)(C)C)oc2c1 + [H][H] (hydrogen) -> CC(C)(C)c1cc2ccccc2o1 + C (methane)
Broken: C-C in Cc1ccc2cc(C(C)(C)C)oc2c1 431.8, H-H in [H][H] (hydrogen) 435.4
Formed: C-H in CC(C)(C)c1cc2ccccc2o1 473.0, C-H in C (methane) 438.0
ΔH = 867.2 - 911.0 = -43.8 kJ/mol